Calculated reaction enthalpies from bond strengths (isolated molecules, 298.15 K, bond dissociation enthalpies in kcal/mol, machine-learned potential, ±0.5 kcal/mol)

C#CCC(Br)CO + hydrogen fluoride (F) -> C#CCC(F)CO + hydrogen bromide (Br); broken C-Br in C#CCC(Br)CO 72.9, F-H in hydrogen fluoride (F) 136.3; formed C-F in C#CCC(F)CO 115.9, Br-H in hydrogen bromide (Br) 87.2; ΔH 209.2 - 203.1 = 6.1 kcal/mol